**Computed conformers (isolated molecules, atoms numbered as in the SMILES, hydrogens last, ±0.1 kcal/mol)**

O=C(Oc1ncccc1C(F)F)c1cccc(CCO)n1:

conformer,shape,relative energy (kcal/mol)
1,O1-C2-O3-C4 -5°; C2-O3-C4-N5 74°; C8-C9-C10-F11 3°; O1-C2-C13-C14 -10°; C16-C17-C18-C19 140°; hydrogen bond O20-H···N21 1.94 Å,0.00
2,O1-C2-O3-C4 -134°; C2-O3-C4-N5 25°; C8-C9-C10-F11 -7°; O1-C2-C13-C14 20°; C16-C17-C18-C19 -149°; hydrogen bond O20-H···N21 1.97 Å,1.36
3,O1-C2-O3-C4 7°; C2-O3-C4-N5 84°; C8-C9-C10-F11 101°; O1-C2-C13-C14 -4°; C16-C17-C18-C19 160°; hydrogen bond O20-H···N21 2.10 Å,1.41
4,O1-C2-O3-C4 -2°; C2-O3-C4-N5 122°; C8-C9-C10-F11 20°; O1-C2-C13-C14 -4°; C16-C17-C18-C19 152°; hydrogen bond O20-H···N21 2.08 Å,1.41
5,O1-C2-O3-C4 -137°; C2-O3-C4-N5 41°; C8-C9-C10-F11 -59°; O1-C2-C13-C14 21°; C16-C17-C18-C19 107°,2.68

O=C(Oc1ncccn1)[C@@H]1NCC[C@@H]2CCS[C@@H]3[C@@H](F)CCC[C@@]231:

conformer,shape,relative energy (kcal/mol)
1,O1-C2-O3-C4 1°; C2-O3-C4-N5 109°; O1-C2-C10-N11 39°; C2 on C10 axial; C15 on C14 axial; C23 on C24 axial; C18 on C24 equatorial; C13 on C14 equatorial; C19 on C18 equatorial; C23 on C24 equatorial; C10 on C24 axial; S17 on C18 equatorial; F20 on C19 equatorial; C10 on C24 axial; C14 on C24 equatorial,0.00
2,O1-C2-O3-C4 -2°; C2-O3-C4-N5 76°; O1-C2-C10-N11 -132°; C2 on C10 axial; C15 on C14 axial; C23 on C24 axial; C18 on C24 equatorial; C13 on C14 equatorial; C19 on C18 equatorial; C23 on C24 equatorial; C10 on C24 axial; S17 on C18 equatorial; F20 on C19 equatorial; C10 on C24 axial; C14 on C24 equatorial,0.72
3,O1-C2-O3-C4 -105°; C2-O3-C4-N5 6°; O1-C2-C10-N11 40°; C2 on C10 axial; C15 on C14 axial; C23 on C24 axial; C18 on C24 equatorial; C13 on C14 equatorial; C19 on C18 equatorial; C23 on C24 equatorial; C10 on C24 axial; S17 on C18 equatorial; F20 on C19 equatorial; C10 on C24 axial; C14 on C24 equatorial,2.20

O=C(Oc1ncccn1)[C@@H]1NCC[C@@H]2CCS[C@@H]3[C@H](F)CCC[C@]231:

conformer,shape,relative energy (kcal/mol)
1,O1-C2-O3-C4 7°; C2-O3-C4-N5 -111°; O1-C2-C10-N11 31°; C2 on C10 equatorial; C15 on C14 equatorial; C23 on C24 axial; C18 on C24 equatorial; C13 on C14 equatorial; C19 on C18 equatorial; C23 on C24 axial; C10 on C24 equatorial; S17 on C18 axial; F20 on C19 equatorial; C10 on C24 axial; C14 on C24 equatorial,0.00
2,O1-C2-O3-C4 -3°; C2-O3-C4-N5 99°; O1-C2-C10-N11 -142°,2.64
3,O1-C2-O3-C4 -1°; C2-O3-C4-N5 97°; O1-C2-C10-N11 -171°,2.64
4,O1-C2-O3-C4 7°; C2-O3-C4-N5 71°; O1-C2-C10-N11 23°,5.24
5,O1-C2-O3-C4 3°; C2-O3-C4-N5 89°; O1-C2-C10-N11 64°,5.97

O=C(Oc1ncccn1)[C@@H]1NCC[C@@H]2CCS[C@H]3[C@@H](F)CCC[C@]213:

conformer,shape,relative energy (kcal/mol)
1,O1-C2-O3-C4 2°; C2-O3-C4-N5 -96°; O1-C2-C10-N11 34°; C2 on C10 equatorial; C15 on C14 equatorial; C23 on C24 equatorial; C18 on C24 axial; C13 on C14 axial; C19 on C18 equatorial; C23 on C24 axial; C10 on C24 equatorial; S17 on C18 axial; F20 on C19 equatorial; C10 on C24 axial; C14 on C24 equatorial,0.00
2,O1-C2-O3-C4 -8°; C2-O3-C4-N5 106°; O1-C2-C10-N11 -145°; C2 on C10 equatorial; C15 on C14 equatorial; C23 on C24 equatorial; C18 on C24 axial; C13 on C14 axial; C19 on C18 equatorial; C23 on C24 axial; C10 on C24 equatorial; S17 on C18 axial; F20 on C19 equatorial; C10 on C24 axial; C14 on C24 equatorial,0.39
3,O1-C2-O3-C4 -109°; C2-O3-C4-N5 9°; O1-C2-C10-N11 41°; C2 on C10 equatorial; C15 on C14 equatorial; C23 on C24 equatorial; C18 on C24 axial; C13 on C14 axial; C19 on C18 equatorial; C23 on C24 axial; C10 on C24 equatorial; S17 on C18 axial; F20 on C19 equatorial; C10 on C24 axial; C14 on C24 equatorial,3.03
4,O1-C2-O3-C4 0°; C2-O3-C4-N5 -96°; O1-C2-C10-N11 100°,3.51
5,O1-C2-O3-C4 -3°; C2-O3-C4-N5 102°; O1-C2-C10-N11 19°,4.37